Reaction thermochemistry (computed, isolated molecules, 298.15 K, ±0.6 kcal/mol):

reaction,heat of reaction (kcal/mol),Gibbs energy of reaction (kcal/mol)
CSCOC(=O)NCS + ClCl = CSCOC(=O)NC(S)Cl + Cl,-26.8,-26.3
CSCOC(=O)NCS + O = CSCOC(=O)O + NCS,8.1,6.5
CSCOC(=O)NCS + OO = CS(=O)COC(=O)NCS + O,-49.9,-47.9
CSCOC(=O)NCS + ClCl = O=C(NCS)OCSCCl + Cl,-26.9,-25.8
CSCOC(=O)NCS + O = CSCO + O=C(O)NCS,1.0,-0.5
CSCOC(=O)NC[N+](=O)[O-] + O = CSCO + O=C(O)NC[N+](=O)[O-],1.4,-0.3
CSCOC(=O)NC[N+](=O)[O-] + ClCl = CSC(Cl)OC(=O)NC[N+](=O)[O-] + Cl,-27.7,-26.8
CSCOC(=O)NC[N+](=O)[O-] + 3 [H][H] = CSCOC(=O)NCN + 2 O,-106.1,-103.3
CSCOC(=O)NC[N+](=O)[O-] + OO = CS(=O)COC(=O)NC[N+](=O)[O-] + O,-49.2,-47.5
CSCOC(=O)NC[N+](=O)[O-] + ClCl = CSCOC(=O)NC(Cl)[N+](=O)[O-] + Cl,-23.0,-22.5
CSCOC(=O)NC[N+](=O)[O-] + O = CSCOC(=O)O + NC[N+](=O)[O-],6.9,5.1